## Effects of one substituent (calculated, gas phase, 298.15 K, from a machine-learned potential, ±3 kJ/mol)

### Bond dissociation enthalpy

substituent: molecule | product | bond dissociation enthalpy (kJ/mol)
mercapto: O=C(CS)NCCc1ccccc1 | O=C(CS)[N]CCc1ccccc1 + [H] | 456.6
acetoxy: CC(=O)OCC(=O)NCCc1ccccc1 | CC(=O)OCC(=O)[N]CCc1ccccc1 + [H] | 459.3
carbamoyl: NC(=O)CC(=O)NCCc1ccccc1 | NC(=O)CC(=O)[N]CCc1ccccc1 + [H] | 459.4
bromo: O=C(CBr)NCCc1ccccc1 | O=C(CBr)[N]CCc1ccccc1 + [H] | 462.4
nitro: O=C(C[N+](=O)[O-])NCCc1ccccc1 | O=C(C[N+](=O)[O-])[N]CCc1ccccc1 + [H] | 462.9
carboxy: O=C(O)CC(=O)NCCc1ccccc1 | O=C(O)CC(=O)[N]CCc1ccccc1 + [H] | 464.3
nitrosooxy: O=NOCC(=O)NCCc1ccccc1 | O=NOCC(=O)[N]CCc1ccccc1 + [H] | 466.5
fluoro: O=C(CF)NCCc1ccccc1 | O=C(CF)[N]CCc1ccccc1 + [H] | 469.7

### Condensation of the acid with methylamine with CN

substituent: molecule | product | reaction enthalpy (kJ/mol)
phenoxy: O=C(O)N(O)Oc1ccccc1 | CNC(=O)N(O)Oc1ccccc1 + O | -52.0
dihydroxyboryl: O=C(O)N(O)B(O)O | CNC(=O)N(O)B(O)O + O | -42.6
4-aminophenyl: Nc1ccc(N(O)C(=O)O)cc1 | CNC(=O)N(O)c1ccc(N)cc1 + O | -38.5
2-thienyl: O=C(O)N(O)c1cccs1 | CNC(=O)N(O)c1cccs1 + O | -37.2
H: O=C(O)NO | CNC(=O)NO + O | -36.0
4-methoxyphenyl: COc1ccc(N(O)C(=O)O)cc1 | CNC(=O)N(O)c1ccc(OC)cc1 + O | -35.4
isopropyl: CC(C)N(O)C(=O)O | CNC(=O)N(O)C(C)C + O | -33.2

### Proton affinity

substituent: molecule | product | proton affinity (kJ/mol)
nitro: O=[N+]([O-])C(=S)Cc1ccncc1 | O=[N+]([O-])C(=[SH+])Cc1ccncc1 | 745.8
cyano: N#CC(=S)Cc1ccncc1 | N#CC(=[SH+])Cc1ccncc1 | 755.9
methylsulfonyl: CS(=O)(=O)C(=S)Cc1ccncc1 | CS(=O)(=O)C(=[SH+])Cc1ccncc1 | 784.2
H: S=CCc1ccncc1 | [SH+]=CCc1ccncc1 | 807.7
4-pyridyl: S=C(Cc1ccncc1)c1ccncc1 | [SH+]=C(Cc1ccncc1)c1ccncc1 | 832.6
dihydroxyboryl: OB(O)C(=S)Cc1ccncc1 | OB(O)C(=[SH+])Cc1ccncc1 | 835.2
4-cyanophenyl: N#Cc1ccc(C(=S)Cc2ccncc2)cc1 | N#Cc1ccc(C(=[SH+])Cc2ccncc2)cc1 | 844.1
methoxy: COC(=S)Cc1ccncc1 | COC(=[SH+])Cc1ccncc1 | 851.6